## Conformers of CN(/C=C/P(C)C)CC(F)F (calculated, gas phase, atoms numbered as in the SMILES, hydrogens last, machine-learned potential, ±0.4 kJ/mol)

conformer: shape | energy above the lowest (kJ/mol)
1: C1-N2-C3-C4 5°; C3-C4-P5-C6 131°; C1-N2-C8-C9 77°; N2-C8-C9-F10 178° | 0.0
2: C1-N2-C3-C4 164°; C3-C4-P5-C6 133°; C1-N2-C8-C9 -82°; N2-C8-C9-F10 68° | 1.6